**Bond lengths and angles (computed, isolated molecules, atoms numbered as in the SMILES, hydrogens last)**

CC(C)(C)[C@@]1(F)C[C@@H](F)[C@@H]2NCC[C@@H](Cl)[C@@H]21:

bond,length (Å)
C1-C2,1.529
C2-C3,1.530
C2-C4,1.531
C2-C5,1.546
C5-F6,1.409
C5-C7,1.539
C7-C8,1.516
C8-F9,1.396
C8-C10,1.518
C10-N11,1.457
N11-C12,1.460
C12-C13,1.515
C13-C14,1.520
C14-Cl15,1.812
C14-C16,1.528
C16-C5,1.552
C16-C10,1.536

angle,value (degrees)
C1-C2-C3,108.6
C1-C2-C4,108.7
C1-C2-C5,111.6
C3-C2-C4,108.4
C3-C2-C5,110.4
C4-C2-C5,109.1
C2-C5-F6,105.9
C2-C5-C7,114.8
C2-C5-C16,114.9
F6-C5-C7,107.6
F6-C5-C16,108.4
C7-C5-C16,104.9
C5-C7-C8,106.5
C7-C8-F9,109.9

CC(C)(C)[C@@]1(F)C[C@@H](F)[C@H]2NCC[C@H](Cl)[C@H]21:

bond,length (Å)
C1-C2,1.536
C2-C3,1.530
C2-C4,1.530
C2-C5,1.542
C5-F6,1.424
C5-C7,1.536
C7-C8,1.519
C8-F9,1.403
C8-C10,1.522
C10-N11,1.445
N11-C12,1.459
C12-C13,1.521
C13-C14,1.525
C14-Cl15,1.809
C14-C16,1.529
C16-C5,1.558
C16-C10,1.567

angle,value (degrees)
C1-C2-C3,107.7
C1-C2-C4,107.0
C1-C2-C5,108.1
C3-C2-C4,110.8
C3-C2-C5,110.3
C4-C2-C5,112.7
C2-C5-F6,104.8
C2-C5-C7,114.2
C2-C5-C16,124.0
F6-C5-C7,104.7
F6-C5-C16,101.2
C7-C5-C16,105.5
C5-C7-C8,106.9
C7-C8-F9,108.3